Bond lengths and angles (calculated, isolated molecules, atoms numbered as in the SMILES, hydrogens last)

**C=C(C)CO/C=C\c1ccc(F)cc1**

| bond | length (Å) |
| --- | --- |
| C1=C2 | 1.334 |
| C2-C3 | 1.497 |
| C2-C4 | 1.501 |
| C4-O5 | 1.429 |
| O5-C6 | 1.358 |
| C6=C7 | 1.339 |
| C7-C8 | 1.461 |
| C8:C9 | 1.402 |
| C9:C10 | 1.389 |
| C10:C11 | 1.382 |
| C11-F12 | 1.345 |
| C11:C13 | 1.382 |
| C13:C14 | 1.388 |
| C14:C8 | 1.401 |

| angle | value (degrees) |
| --- | --- |
| C1-C2-C3 | 123.5 |
| C1-C2-C4 | 120.5 |
| C3-C2-C4 | 116.0 |
| C2-C4-O5 | 111.8 |
| C4-O5-C6 | 113.8 |
| O5-C6-C7 | 123.8 |
| C6-C7-C8 | 129.2 |
| C7-C8-C9 | 124.0 |
| C7-C8-C14 | 118.1 |
| C9-C8-C14 | 118.0 |
| C8-C9-C10 | 120.9 |
| C9-C10-C11 | 119.0 |
| C10-C11-F12 | 119.0 |
| C10-C11-C13 | 122.0 |

**C=C/C=C/OCC#N**

| bond | length (Å) |
| --- | --- |
| C1=C2 | 1.337 |
| C2-C3 | 1.452 |
| C3=C4 | 1.339 |
| C4-O5 | 1.363 |
| O5-C6 | 1.405 |
| C6-C7 | 1.474 |
| C7#N8 | 1.156 |

| angle | value (degrees) |
| --- | --- |
| C1-C2-C3 | 123.8 |
| C2-C3-C4 | 121.0 |
| C3-C4-O5 | 127.8 |
| C4-O5-C6 | 116.5 |
| O5-C6-C7 | 112.7 |
| C6-C7-N8 | 178.8 |

**C=C/C=C\OCC#N**

| bond | length (Å) |
| --- | --- |
| C1=C2 | 1.339 |
| C2-C3 | 1.450 |
| C3=C4 | 1.337 |
| C4-O5 | 1.371 |
| O5-C6 | 1.407 |
| C6-C7 | 1.474 |
| C7#N8 | 1.156 |

| angle | value (degrees) |
| --- | --- |
| C1-C2-C3 | 123.1 |
| C2-C3-C4 | 124.6 |
| C3-C4-O5 | 121.2 |
| C4-O5-C6 | 114.2 |
| O5-C6-C7 | 112.4 |
| C6-C7-N8 | 179.1 |

**C=C/C=C\OCC(F)(F)F**

| bond | length (Å) |
| --- | --- |
| C1=C2 | 1.339 |
| C2-C3 | 1.451 |
| C3=C4 | 1.336 |
| C4-O5 | 1.370 |
| O5-C6 | 1.400 |
| C6-C7 | 1.516 |
| C7-F8 | 1.330 |
| C7-F9 | 1.336 |
| C7-F10 | 1.338 |

| angle | value (degrees) |
| --- | --- |
| C1-C2-C3 | 123.2 |
| C2-C3-C4 | 124.5 |
| C3-C4-O5 | 121.3 |
| C4-O5-C6 | 115.7 |
| O5-C6-C7 | 111.8 |
| C6-C7-F8 | 112.0 |
| C6-C7-F9 | 111.8 |
| C6-C7-F10 | 109.5 |
| F8-C7-F9 | 107.7 |
| F8-C7-F10 | 108.0 |
| F9-C7-F10 | 107.8 |

**C=C/C=C/OCC(F)F**

| bond | length (Å) |
| --- | --- |
| C1=C2 | 1.338 |
| C2-C3 | 1.452 |
| C3=C4 | 1.340 |
| C4-O5 | 1.355 |
| O5-C6 | 1.408 |
| C6-C7 | 1.505 |
| C7-F8 | 1.352 |
| C7-F9 | 1.357 |

| angle | value (degrees) |
| --- | --- |
| C1-C2-C3 | 124.0 |
| C2-C3-C4 | 121.0 |
| C3-C4-O5 | 127.5 |
| C4-O5-C6 | 116.0 |
| O5-C6-C7 | 106.7 |
| C6-C7-F8 | 110.4 |
| C6-C7-F9 | 108.3 |
| F8-C7-F9 | 107.5 |

**C=C/C=C\OCC(F)F**

| bond | length (Å) |
| --- | --- |
| C1=C2 | 1.339 |
| C2-C3 | 1.450 |
| C3=C4 | 1.337 |
| C4-O5 | 1.367 |
| O5-C6 | 1.408 |
| C6-C7 | 1.510 |
| C7-F8 | 1.357 |
| C7-F9 | 1.356 |

| angle | value (degrees) |
| --- | --- |
| C1-C2-C3 | 123.4 |
| C2-C3-C4 | 124.5 |
| C3-C4-O5 | 121.5 |
| C4-O5-C6 | 115.6 |
| O5-C6-C7 | 111.1 |
| C6-C7-F8 | 108.6 |
| C6-C7-F9 | 110.2 |
| F8-C7-F9 | 107.5 |